Computed acidities of O=CN(CC(=O)O)Cc1ccc(F)cc1 (isolated molecules, 298.15 K, machine-learned potential, ±0.6 kcal/mol)

ion formed,atom,deprotonation enthalpy (kcal/mol)
O=CN(CC(=O)[O-])Cc1ccc(F)cc1,O,330.1
O=CN([CH-]C(=O)O)Cc1ccc(F)cc1,C,348.8